Enthalpies of isomers, calculated (isolated molecules, 298.15 K)

**C3H4FNO2 (±0.17 kcal/mol)**

{"isomer": "O=C(O)C/N=C\\F", "delta_h_relative_to_the_lowest_isomer_listed_kcal_per_mol": 0.0}
{"isomer": "O=C(O)C/N=C/F", "delta_h_relative_to_the_lowest_isomer_listed_kcal_per_mol": 1.7}

**C17H31N5OS (±0.3 kcal/mol)**

{"isomer": "O=C(N[C@H]1CCNC1)N[C@]12CCCS[C@H]1[C@@H]1CCNCN[C@H]1CC2", "delta_h_relative_to_the_lowest_isomer_listed_kcal_per_mol": 0.0}
{"isomer": "O=C(N[C@H]1CCNC1)N[C@]12CCCS[C@@H]1[C@H]1CCNCN[C@H]1CC2", "delta_h_relative_to_the_lowest_isomer_listed_kcal_per_mol": 1.7}
{"isomer": "O=C(N[C@H]1CCNC1)N[C@]12CCCS[C@H]1[C@H]1CCNCN[C@H]1CC2", "delta_h_relative_to_the_lowest_isomer_listed_kcal_per_mol": 3.9}
{"isomer": "O=C(N[C@H]1CCNC1)N[C@]12CCCS[C@H]1[C@H]1CCNCN[C@@H]1CC2", "delta_h_relative_to_the_lowest_isomer_listed_kcal_per_mol": 3.9}

**C5H10Cl2 (±0.3 kcal/mol)**

{"isomer": "CCC[C@H](Cl)CCl", "delta_h_relative_to_the_lowest_isomer_listed_kcal_per_mol": 0.0}
{"isomer": "ClCCCCCCl", "delta_h_relative_to_the_lowest_isomer_listed_kcal_per_mol": 2.3}
{"isomer": "CCCCC(Cl)Cl", "delta_h_relative_to_the_lowest_isomer_listed_kcal_per_mol": 3.2}

**C13H19F3N4O2 (±0.3 kcal/mol)**

{"isomer": "CC(=O)N[C@H]1CC[C@@H](F)CCC[C@@H]1Oc1ncnn1C(F)F", "delta_h_relative_to_the_lowest_isomer_listed_kcal_per_mol": 0.0}
{"isomer": "CC(=O)N[C@H]1CC[C@H](F)CCC[C@H]1Oc1ncnn1C(F)F", "delta_h_relative_to_the_lowest_isomer_listed_kcal_per_mol": 0.7}
{"isomer": "CC(=O)N[C@H]1CC[C@@H](F)CCC[C@H]1Oc1ncnn1C(F)F", "delta_h_relative_to_the_lowest_isomer_listed_kcal_per_mol": 0.7}

**C12H15NO4 (±0.7 kcal/mol)**

{"isomer": "COC(=O)[C@H](O)CC(=O)Cc1ccc(N)cc1", "delta_h_relative_to_the_lowest_isomer_listed_kcal_per_mol": 0.0}
{"isomer": "CC(=O)OCOC(=O)c1cccc(N(C)C)c1", "delta_h_relative_to_the_lowest_isomer_listed_kcal_per_mol": 0.3}
{"isomer": "CC[C@H](Cc1ccc([N+](=O)[O-])cc1)OC(C)=O", "delta_h_relative_to_the_lowest_isomer_listed_kcal_per_mol": 51.8}

**C10H10N2O3S (±0.7 kcal/mol)**

{"isomer": "CS(=O)(=O)CC(=O)Nc1cccc(C#N)c1", "delta_h_relative_to_the_lowest_isomer_listed_kcal_per_mol": 0.0}
{"isomer": "CS(=O)(=O)c1cccc(NC(=O)CC#N)c1", "delta_h_relative_to_the_lowest_isomer_listed_kcal_per_mol": 4.0}
{"isomer": "CC(=O)CNS(=O)(=O)c1cccc(C#N)c1", "delta_h_relative_to_the_lowest_isomer_listed_kcal_per_mol": 13.4}
{"isomer": "CC(=O)c1cccc(S(=O)(=O)NCC#N)c1", "delta_h_relative_to_the_lowest_isomer_listed_kcal_per_mol": 16.2}
{"isomer": "C#Cc1cccc(S(=O)(=O)NCC(N)=O)c1", "delta_h_relative_to_the_lowest_isomer_listed_kcal_per_mol": 32.6}
{"isomer": "C#CCNS(=O)(=O)c1cccc(C(N)=O)c1", "delta_h_relative_to_the_lowest_isomer_listed_kcal_per_mol": 36.4}

**C8H16NOP (±0.5 kcal/mol)**

{"isomer": "CN(C)/C=C/[C@H](C=O)P(C)C", "delta_h_relative_to_the_lowest_isomer_listed_kcal_per_mol": 0.0}
{"isomer": "C[C@H]1OCC[C@]2(P(C)C)N[C@H]12", "delta_h_relative_to_the_lowest_isomer_listed_kcal_per_mol": 0.0}
{"isomer": "C=C[C@H](N/C=C\\CO)P(C)C", "delta_h_relative_to_the_lowest_isomer_listed_kcal_per_mol": 8.4}
{"isomer": "CN(/C=C/[C@H]1CO1)CP(C)C", "delta_h_relative_to_the_lowest_isomer_listed_kcal_per_mol": 23.7}

**C11H12N2O2 (±0.7 kcal/mol)**

{"isomer": "NC(=O)N1C[C@H](c2ccccc2)CC1=O", "delta_h_relative_to_the_lowest_isomer_listed_kcal_per_mol": 0.0}
{"isomer": "NC[C@H]1C(=O)NC(=O)[C@@H]1c1ccccc1", "delta_h_relative_to_the_lowest_isomer_listed_kcal_per_mol": 10.7}
{"isomer": "NC(=O)[C@H]1CC(=O)N(c2ccccc2)C1", "delta_h_relative_to_the_lowest_isomer_listed_kcal_per_mol": 10.8}
{"isomer": "CC[C@H]1C(=O)NC(=O)[C@@H]1c1ccncc1", "delta_h_relative_to_the_lowest_isomer_listed_kcal_per_mol": 13.1}
{"isomer": "C=Cc1cccc(C(=O)NCC(N)=O)c1", "delta_h_relative_to_the_lowest_isomer_listed_kcal_per_mol": 20.8}
{"isomer": "C=C[C@H](NC(=O)c1ccccc1)C(N)=O", "delta_h_relative_to_the_lowest_isomer_listed_kcal_per_mol": 23.9}
{"isomer": "C=CCNC(=O)c1cccc(C(N)=O)c1", "delta_h_relative_to_the_lowest_isomer_listed_kcal_per_mol": 24.6}
{"isomer": "CC(=O)N[C@H]1NC(=O)[C@H]1c1ccccc1", "delta_h_relative_to_the_lowest_isomer_listed_kcal_per_mol": 25.7}
{"isomer": "CC(=O)[C@H]1C(=O)N[C@@H]1c1ccc(N)cc1", "delta_h_relative_to_the_lowest_isomer_listed_kcal_per_mol": 35.3}
{"isomer": "CC(=O)C[C@H]1C(=O)N[C@H]1c1ccncc1", "delta_h_relative_to_the_lowest_isomer_listed_kcal_per_mol": 41.1}
{"isomer": "CC(=O)C[C@H]1NC(=O)[C@H]1c1ccncc1", "delta_h_relative_to_the_lowest_isomer_listed_kcal_per_mol": 41.9}
{"isomer": "Nc1ccc([C@H]2NC(=O)[C@@H]2[C@@H]2CO2)cc1", "delta_h_relative_to_the_lowest_isomer_listed_kcal_per_mol": 64.8}